Geometry and vibrations of O/N=C\c1cccc2ccccc12, C11H9NO (computed, isolated molecules, Å, at the energy minimum)

Vibrational wavenumbers, cm⁻¹: 43, 102, 170, 182, 205, 268, 379, 415, 433, 455, 471, 503, 522, 548, 602, 648, 684, 743, 785, 803, 809, 837, 872, 882, 914, 933, 949, 974, 994, 999, 1032, 1054, 1100, 1162, 1180, 1189, 1230, 1266, 1291, 1346, 1367, 1392, 1410, 1429, 1473, 1498, 1551, 1627, 1637, 1670, 1691, 3173, 3175, 3178, 3188, 3200, 3201, 3210, 3227, 3841
Zero-point energy: 4.718 eV
Entropy at 298.15 K (vibrations below 60 cm^-1 counted as 60): 412.4 J/(mol K)
Rotational constants (GHz): 1.515, 0.619, 0.453

22
C11H9NO
C 1.11 -0.03 -0.89
H 0.29 1.72 2.46
C -0.37 0.28 1.04
H 2.32 -0.41 -2.64
C 1.98 0.94 -0.35
C 1.68 1.56 0.83
C -0.96 -1.32 -0.78
C 1.40 -0.68 -2.12
H -1.79 -1.19 1.83
H 0.78 -2.09 -3.59
C 0.55 -1.60 -2.65
H 2.89 1.18 -0.89
C 0.51 1.23 1.53
H -2.81 2.28 3.00
C -0.65 -1.93 -1.97
H 2.35 2.31 1.24
C -1.55 -0.14 1.82
H -1.89 -1.57 -0.29
C -0.08 -0.37 -0.20
H -1.33 -2.65 -2.40
O -2.07 1.92 2.50
N -2.37 0.55 2.52